**Calculated proton affinities (gas phase, 298.15 K, ±0.6 kcal/mol)**

**CC(=O)Nc1cnc(C#N)cc1C**

ion formed: atom | proton affinity (kcal/mol)
CC(=O)Nc1c[nH+]c(C#N)cc1C: N | 219.2
CC(=[OH+])Nc1cnc(C#N)cc1C: O | 201.9
CC(=O)Nc1cnc(C#[NH+])cc1C: N | 199.1

**CC(=O)Nc1cnc(C(=O)c2cccc3[nH]cnc23)cc1F**

CC(=O)Nc1c[nH+]c(C(=O)c2cccc3[nH]cnc23)cc1F: N | 242.9
CC(=O)Nc1cnc(C(=O)c2cccc3[nH]c[nH+]c23)cc1F: N | 241.4
CC(=[OH+])Nc1cnc(C(=O)c2cccc3[nH]cnc23)cc1F: O | 208.4

**CC(=O)Nc1cnc(COc2ccccc2)o1**

CC(=[OH+])Nc1cnc(COc2ccccc2)o1: O | 210.1
CC(=O)Nc1cnc(C[OH+]c2ccccc2)o1: O | 199.2

**CC(=O)Nc1cnc(OC2CCCCN2)nn1**

CC(=O)Nc1cnc(OC2CCCC[NH2+]2)nn1: N | 227.7
CC(=O)Nc1c[nH+]c(OC2CCCCN2)nn1: N | 218.5
CC(=O)Nc1cnc(OC2CCCCN2)n[nH+]1: N | 216.3
CC(=[OH+])Nc1cnc(OC2CCCCN2)nn1: O | 212.2

**CC(=O)Nc1cnnc(C(C)C)c1**

CC(=O)Nc1cn[nH+]c(C(C)C)c1: N | 234.2
CC(=O)Nc1c[nH+]nc(C(C)C)c1: N | 229.4
CC(=[OH+])Nc1cnnc(C(C)C)c1: O | 201.4

**CC(=O)Nc1cnnc(C)c1**

CC(=O)Nc1cn[nH+]c(C)c1: N | 232.0
CC(=O)Nc1c[nH+]nc(C)c1: N | 228.1
CC(=[OH+])Nc1cnnc(C)c1: O | 200.4

**CC(=O)Nc1cnon1**

CC(=[OH+])Nc1cnon1: O | 201.2
CC(=O)Nc1cno[nH+]1: N | 200.4

**CC(=O)Nc1coc(S(=O)(=O)COC(F)(F)F)n1**

CC(=O)Nc1coc(S(=O)(=O)COC(F)(F)F)[nH+]1: N | 207.6
CC(=[OH+])Nc1coc(S(=O)(=O)COC(F)(F)F)n1: O | 199.6
CC(=O)Nc1coc(S(=O)(=[OH+])COC(F)(F)F)n1: O | 184.1